Distorted molecules: calculated positions (pm) and forces (nN, ±0.014); atoms in the order of the SMILES, hydrogens last

**CCC[C@H](CO)[Si](C)(C)C**

Energy above the relaxed shape: 161 zJ

| atom | x (pm) | y (pm) | z (pm) | Fx (nN) | Fy (nN) | Fz (nN) |
| --- | --- | --- | --- | --- | --- | --- |
| C1 | 20.7 | 321.7 | 205.0 | 0.038 | -0.056 | 0.032 |
| C2 | 45.9 | 171.5 | 199.0 | -0.004 | 0.059 | -0.002 |
| C3 | 3.5 | 112.0 | 65.3 | 0.065 | -0.011 | -0.030 |
| C4 | 20.4 | -40.2 | 54.1 | -0.050 | 0.037 | -0.023 |
| C5 | 165.8 | -83.5 | 60.7 | 0.046 | 0.019 | -0.029 |
| O6 | 231.5 | -36.8 | -57.4 | 0.075 | -0.013 | 0.053 |
| Si7 | -67.6 | -107.6 | -99.6 | 0.508 | -0.074 | 0.042 |
| C8 | -7.4 | -280.9 | -135.8 | -0.050 | -0.005 | 0.039 |
| C9 | -38.3 | 2.2 | -247.7 | 5.867 | 0.466 | -1.092 |
| C10 | -251.1 | -112.7 | -62.8 | -0.029 | 0.069 | -0.111 |
| H11 | -85.2 | 343.9 | 191.9 | -0.014 | 0.001 | -0.005 |
| H12 | 52.3 | 363.8 | 300.4 | -0.016 | -0.003 | -0.012 |
| H13 | 75.4 | 373.0 | 126.0 | 0.000 | 0.008 | -0.009 |
| H14 | 152.0 | 152.4 | 216.3 | -0.005 | -0.001 | 0.000 |
| H15 | -8.3 | 121.5 | 279.7 | -0.014 | -0.006 | 0.008 |
| H16 | 60.3 | 159.9 | -14.9 | -0.013 | -0.020 | 0.016 |
| H17 | -101.4 | 138.0 | 48.1 | -0.038 | 0.013 | -0.002 |
| H18 | -29.6 | -86.7 | 140.1 | -0.006 | -0.008 | 0.011 |
| H19 | 172.0 | -192.5 | 66.4 | -0.010 | -0.028 | 0.007 |
| H20 | 215.3 | -42.5 | 149.2 | -0.004 | -0.002 | 0.012 |
| H21 | 324.7 | -58.1 | -50.7 | -0.010 | -0.005 | 0.023 |
| H22 | -62.2 | -323.9 | -219.8 | -0.007 | -0.012 | -0.016 |
| H23 | -21.4 | -347.0 | -50.0 | -0.001 | 0.011 | -0.015 |
| H24 | 98.5 | -280.6 | -161.6 | 0.011 | 0.022 | -0.007 |
| H25 | -87.2 | -38.8 | -336.2 | 0.390 | 0.039 | -0.148 |
| H26 | 100.5 | 13.7 | -274.1 | -7.161 | -0.570 | 1.335 |
| H27 | -78.0 | 102.6 | -231.4 | 0.433 | 0.079 | -0.111 |
| H28 | -273.3 | -181.4 | 19.0 | 0.030 | -0.011 | 0.012 |
| H29 | -289.1 | -14.3 | -35.0 | -0.013 | 0.012 | 0.011 |
| H30 | -307.1 | -146.0 | -150.3 | -0.021 | -0.009 | 0.013 |

**O=CN(Cc1ccccc1)C[C@H]1CO1**

Energy above the relaxed shape: 374 zJ

| atom | x (pm) | y (pm) | z (pm) | Fx (nN) | Fy (nN) | Fz (nN) |
| --- | --- | --- | --- | --- | --- | --- |
| O1 | -160.1 | -295.5 | 178.1 | -2.965 | -1.205 | 0.894 |
| C2 | -65.4 | -224.6 | 183.4 | 2.771 | 1.954 | -6.408 |
| N3 | -20.2 | -147.2 | 69.4 | -5.586 | -4.484 | 3.750 |
| C4 | 95.6 | -79.4 | 73.4 | 7.640 | 3.134 | -1.613 |
| C5 | 81.4 | 73.2 | 62.3 | -1.699 | -5.642 | 5.501 |
| C6 | 117.7 | 143.7 | -42.3 | 4.463 | 6.300 | -6.544 |
| C7 | 113.8 | 287.9 | -40.2 | -2.157 | -2.773 | 0.197 |
| C8 | 43.9 | 349.2 | 67.8 | 2.889 | 7.812 | -6.923 |
| C9 | -1.0 | 281.2 | 169.1 | -0.769 | -7.461 | 5.818 |
| C10 | 25.9 | 133.6 | 169.2 | -4.512 | 6.347 | 5.811 |
| C11 | -104.8 | -130.8 | -44.2 | -5.851 | -4.068 | 3.073 |
| C12 | -65.7 | -206.7 | -163.6 | 2.285 | -0.255 | 4.028 |
| C13 | -80.6 | -156.4 | -291.3 | -1.023 | 4.660 | -1.274 |
| O14 | 45.7 | -137.9 | -232.9 | 0.424 | -1.446 | 0.115 |
| H15 | 11.4 | -228.3 | 256.1 | 1.212 | 0.474 | 2.157 |
| H16 | 159.2 | -106.2 | -14.9 | -0.413 | -0.128 | 0.975 |
| H17 | 156.9 | -107.1 | 163.0 | -1.026 | 0.512 | -0.867 |
| H18 | 170.2 | 93.3 | -126.2 | -0.974 | 0.653 | 0.817 |
| H19 | 144.7 | 345.2 | -127.7 | 0.060 | -0.288 | 0.646 |
| H20 | 29.1 | 466.2 | 63.2 | 0.595 | -3.912 | 0.191 |
| H21 | -44.3 | 331.5 | 257.8 | 0.235 | -1.051 | -1.182 |
| H22 | -14.8 | 88.1 | 266.4 | 1.535 | -0.067 | -2.920 |
| H23 | -121.3 | -30.8 | -64.6 | 0.040 | 3.510 | -0.985 |
| H24 | -210.8 | -169.3 | -6.9 | 3.166 | 0.866 | -1.345 |
| H25 | -50.1 | -311.4 | -146.4 | 0.213 | -0.655 | -0.277 |
| H26 | -132.0 | -66.6 | -315.4 | -0.933 | 1.518 | 0.793 |
| H27 | -90.7 | -216.9 | -370.2 | 0.387 | -4.306 | -4.431 |

**C=CO[C@H](C#N)/C=C\F**

Energy above the relaxed shape: 1282 zJ

| atom | x (pm) | y (pm) | z (pm) | Fx (nN) | Fy (nN) | Fz (nN) |
| --- | --- | --- | --- | --- | --- | --- |
| C1 | 73.2 | -256.6 | 16.7 | -0.842 | 16.327 | 2.398 |
| C2 | 112.5 | -113.4 | 105.8 | 8.986 | -44.876 | 9.525 |
| O3 | 106.4 | -12.0 | 67.6 | -0.476 | 35.538 | -9.776 |
| C4 | 5.7 | 25.5 | -13.8 | -1.965 | 4.135 | -7.663 |
| C5 | 38.5 | 3.9 | -166.4 | -7.248 | 4.753 | 28.191 |
| N6 | 72.0 | -14.5 | -264.6 | 7.989 | -4.421 | -25.019 |
| C7 | -35.3 | 173.3 | -1.1 | 4.040 | 3.511 | 1.531 |
| C8 | -157.0 | 221.5 | 34.9 | -0.974 | -0.628 | -2.203 |
| F9 | -267.7 | 139.2 | 30.9 | 1.959 | 0.532 | 0.715 |
| H10 | -3.9 | -212.3 | -49.9 | 0.657 | -3.803 | 0.228 |
| H11 | 112.2 | -333.5 | 67.4 | 0.608 | -5.197 | 1.999 |
| H12 | 219.9 | -138.8 | 171.0 | -5.117 | 1.264 | -1.889 |
| H13 | -67.5 | -46.0 | -1.3 | -3.903 | -1.381 | 1.143 |
| H14 | 65.5 | 255.8 | -13.0 | -5.494 | -4.163 | 0.832 |
| H15 | -196.1 | 325.8 | 44.5 | 1.783 | -1.589 | -0.011 |

**C=C(CO/C=C/c1ccc(F)cc1)P(C)C**

Energy above the relaxed shape: 302 zJ

| atom | x (pm) | y (pm) | z (pm) | Fx (nN) | Fy (nN) | Fz (nN) |
| --- | --- | --- | --- | --- | --- | --- |
| C1 | 177.7 | -317.4 | -227.5 | 0.069 | 0.011 | -0.002 |
| C2 | 66.9 | -257.7 | -182.3 | -0.025 | -0.028 | -0.009 |
| C3 | 75.8 | -120.5 | -122.9 | 0.003 | 0.079 | 0.022 |
| O4 | 26.9 | -124.2 | 10.8 | -0.272 | -0.056 | 0.122 |
| C5 | 22.8 | -5.8 | 76.1 | 0.051 | -1.834 | -0.971 |
| C6 | 57.0 | 114.9 | 29.2 | 0.407 | -6.719 | -1.651 |
| C7 | 52.4 | 212.5 | 122.8 | -2.395 | 16.457 | -8.553 |
| C8 | 25.7 | 359.7 | 47.1 | 0.675 | -3.427 | 3.202 |
| C9 | 13.5 | 477.6 | 119.6 | 0.104 | -1.759 | -2.054 |
| C10 | 24.0 | 471.6 | 257.3 | 0.354 | -1.338 | 2.237 |
| F11 | 12.2 | 584.8 | 328.7 | -0.010 | 0.066 | -0.160 |
| C12 | 47.7 | 352.6 | 323.9 | -0.478 | 2.525 | -0.478 |
| C13 | 60.4 | 236.0 | 249.6 | 1.259 | -4.229 | 6.582 |
| P14 | -92.7 | -345.7 | -202.7 | -0.017 | 0.004 | -0.033 |
| C15 | -209.9 | -204.2 | -209.3 | 0.015 | 0.002 | -0.008 |
| C16 | -124.7 | -401.9 | -30.5 | 0.006 | -0.030 | 0.006 |
| H17 | 275.2 | -271.6 | -216.0 | -0.020 | -0.012 | 0.000 |
| H18 | 173.3 | -413.5 | -277.1 | -0.016 | 0.009 | 0.000 |
| H19 | 179.2 | -84.9 | -122.8 | 0.015 | 0.000 | 0.006 |
| H20 | 15.4 | -49.7 | -180.7 | -0.010 | -0.025 | -0.012 |
| H21 | -14.3 | -19.6 | 176.7 | 0.039 | 0.009 | 0.013 |
| H22 | 89.3 | 127.1 | -73.3 | -0.018 | 0.616 | 0.345 |
| H23 | 16.8 | 362.9 | -60.7 | 0.062 | -0.261 | -0.036 |
| H24 | -4.3 | 572.5 | 71.2 | 0.005 | 0.044 | -0.094 |
| H25 | 57.4 | 352.5 | 431.4 | 0.011 | -0.111 | -0.117 |
| H26 | 82.5 | 143.5 | 300.9 | 0.194 | -0.016 | 1.619 |
| H27 | -200.9 | -138.1 | -123.1 | -0.009 | -0.004 | -0.007 |
| H28 | -194.2 | -147.3 | -300.9 | -0.013 | -0.005 | 0.014 |
| H29 | -311.2 | -244.3 | -212.3 | 0.005 | 0.003 | 0.005 |
| H30 | -224.0 | -447.0 | -27.7 | 0.009 | 0.006 | 0.001 |
| H31 | -52.1 | -478.5 | -3.9 | -0.002 | 0.014 | -0.004 |
| H32 | -119.2 | -320.4 | 41.3 | -0.004 | 0.006 | 0.013 |

**O/C(=C/C(F)(F)F)C[SiH3]**

Energy above the relaxed shape: 1304 zJ

| atom | x (pm) | y (pm) | z (pm) | Fx (nN) | Fy (nN) | Fz (nN) |
| --- | --- | --- | --- | --- | --- | --- |
| O1 | -174.9 | -96.2 | 98.8 | -3.723 | 4.801 | -3.118 |
| C2 | -78.0 | -61.5 | 11.9 | -7.488 | 12.870 | -9.746 |
| C3 | -103.7 | 60.8 | -97.1 | -19.298 | -12.071 | 18.244 |
| C4 | -37.5 | 122.7 | -182.9 | 13.949 | 6.856 | -10.967 |
| F5 | 97.4 | 167.8 | -106.8 | -2.865 | 0.579 | -1.887 |
| F6 | 32.0 | 39.0 | -271.8 | -1.110 | 1.734 | -0.436 |
| F7 | -92.7 | 227.7 | -254.1 | 2.038 | -3.237 | 2.510 |
| C8 | 48.2 | -105.8 | 2.0 | -11.904 | -10.351 | 22.406 |
| Si9 | 115.4 | -24.8 | 176.2 | 4.166 | -6.694 | 2.337 |
| H10 | -264.1 | -22.5 | 77.6 | 6.456 | -5.115 | 1.204 |
| H11 | -229.1 | 88.6 | -96.5 | 5.844 | -0.905 | 0.188 |
| H12 | 42.6 | -209.4 | 31.3 | 1.356 | -1.227 | 0.062 |
| H13 | 110.2 | -83.3 | -53.1 | 16.186 | 6.894 | -17.077 |
| H14 | 144.7 | 108.8 | 168.0 | 0.000 | 3.613 | -0.561 |
| H15 | 41.8 | -64.5 | 308.4 | 0.439 | 0.577 | -2.399 |
| H16 | 274.8 | -98.5 | 199.5 | -4.048 | 1.674 | -0.761 |

**CC(=O)CCCP(C)C**

Energy above the relaxed shape: 81 zJ

| atom | x (pm) | y (pm) | z (pm) | Fx (nN) | Fy (nN) | Fz (nN) |
| --- | --- | --- | --- | --- | --- | --- |
| C1 | -76.5 | -102.4 | -285.8 | -0.994 | 0.375 | 0.831 |
| C2 | -115.4 | -113.0 | -135.5 | 15.299 | -6.479 | -7.501 |
| O3 | -209.6 | -73.4 | -90.6 | -12.809 | 5.365 | 6.137 |
| C4 | -5.6 | -192.3 | -56.0 | -1.147 | 0.586 | 0.398 |
| C5 | -4.0 | -151.7 | 91.0 | 0.259 | -0.248 | 0.012 |
| C6 | 84.6 | -30.2 | 118.7 | -0.036 | 0.014 | 0.006 |
| P7 | 45.7 | 119.6 | 18.0 | 0.049 | -0.009 | 0.005 |
| C8 | 166.7 | 234.3 | 94.8 | 0.009 | 0.012 | -0.012 |
| C9 | -107.1 | 175.9 | 102.3 | 0.024 | 0.046 | 0.023 |
| H10 | -162.1 | -61.6 | -338.6 | 0.052 | 0.035 | -0.356 |
| H11 | 8.9 | -35.4 | -296.6 | -0.098 | 0.020 | 0.219 |
| H12 | -48.1 | -198.9 | -328.0 | -0.131 | -0.036 | 0.290 |
| H13 | -33.4 | -297.7 | -65.9 | -0.084 | 0.023 | -0.035 |
| H14 | 93.4 | -182.2 | -101.1 | -0.267 | 0.243 | -0.195 |
| H15 | -106.5 | -131.7 | 122.2 | -0.051 | 0.011 | 0.052 |
| H16 | 31.9 | -235.3 | 151.2 | -0.030 | 0.059 | 0.082 |
| H17 | 80.1 | -4.0 | 224.8 | 0.006 | 0.024 | 0.030 |
| H18 | 188.6 | -55.6 | 96.4 | 0.018 | -0.018 | -0.014 |
| H19 | 159.2 | 234.0 | 203.7 | 0.001 | -0.007 | 0.000 |
| H20 | 149.0 | 335.5 | 58.5 | 0.000 | 0.013 | -0.006 |
| H21 | 267.9 | 205.7 | 66.1 | -0.013 | -0.003 | 0.004 |
| H22 | -133.3 | 275.5 | 66.5 | 0.003 | -0.027 | 0.006 |
| H23 | -93.7 | 179.5 | 210.6 | -0.029 | -0.010 | -0.012 |
| H24 | -188.7 | 108.4 | 77.4 | -0.032 | 0.012 | 0.033 |

**F[C@H](Br)CCC1CC1**

Energy above the relaxed shape: 35 zJ

| atom | x (pm) | y (pm) | z (pm) | Fx (nN) | Fy (nN) | Fz (nN) |
| --- | --- | --- | --- | --- | --- | --- |
| F1 | -111.1 | -130.2 | 288.4 | 0.103 | 1.179 | -1.121 |
| C2 | -94.8 | -53.7 | 170.5 | 1.074 | -1.529 | 2.295 |
| Br3 | -258.0 | 38.2 | 138.3 | -0.812 | 0.363 | -0.205 |
| C4 | -57.4 | -151.4 | 62.3 | -0.026 | 2.513 | -1.170 |
| C5 | -26.9 | -78.3 | -70.4 | 1.077 | 0.976 | 1.173 |
| C6 | 91.7 | 19.2 | -60.3 | 0.469 | -3.668 | 2.102 |
| C7 | 108.4 | 124.1 | -160.2 | 0.365 | 0.723 | -3.809 |
| C8 | 68.6 | 160.4 | -22.0 | 0.243 | 1.262 | 0.612 |
| H9 | -20.0 | 23.5 | 192.4 | -0.409 | -0.614 | -0.256 |
| H10 | -138.2 | -220.6 | 51.2 | -0.833 | -0.729 | -0.215 |
| H11 | 29.0 | -205.5 | 96.5 | 0.729 | -0.306 | 0.244 |
| H12 | -113.4 | -22.7 | -107.1 | -0.143 | -0.160 | 0.205 |
| H13 | -2.3 | -151.6 | -143.8 | 0.165 | -0.960 | -1.008 |
| H14 | 184.7 | -26.5 | -17.5 | -1.450 | 0.613 | -0.934 |
| H15 | 36.7 | 129.9 | -245.1 | 0.572 | -0.034 | 1.526 |
| H16 | 209.4 | 144.6 | -194.7 | -0.276 | 0.196 | 0.424 |
| H17 | -33.1 | 189.8 | -6.7 | -0.546 | 0.357 | 0.157 |
| H18 | 142.6 | 211.7 | 38.4 | -0.305 | -0.184 | -0.019 |

**C#CC[C@H](C)F**

Energy above the relaxed shape: 45 zJ

| atom | x (pm) | y (pm) | z (pm) | Fx (nN) | Fy (nN) | Fz (nN) |
| --- | --- | --- | --- | --- | --- | --- |
| C1 | 151.1 | 164.9 | 135.2 | 0.035 | -0.007 | -0.076 |
| C2 | 128.7 | 78.9 | 53.8 | -0.246 | 0.833 | 1.682 |
| C3 | 91.4 | -25.1 | -36.4 | 3.922 | 1.129 | -6.403 |
| C4 | -49.5 | -21.2 | -84.7 | -1.538 | -0.238 | 0.741 |
| C5 | -142.8 | -61.3 | 26.6 | -0.626 | 0.037 | -0.177 |
| F6 | -64.4 | -111.5 | -189.9 | 0.312 | 0.104 | 0.186 |
| H7 | 172.3 | 240.3 | 206.9 | 0.062 | 0.035 | -0.058 |
| H8 | 122.1 | -122.5 | -6.4 | -0.064 | -1.273 | 0.988 |
| H9 | 157.6 | -7.6 | -134.9 | -1.953 | -0.575 | 3.018 |
| H10 | -75.4 | 77.1 | -124.0 | 0.171 | -0.004 | 0.039 |
| H11 | -117.7 | -161.2 | 62.0 | 0.011 | -0.012 | -0.020 |
| H12 | -133.7 | 8.7 | 109.5 | 0.009 | 0.005 | -0.009 |
| H13 | -245.6 | -61.1 | -8.7 | -0.095 | -0.035 | 0.090 |